Geometry and vibrations, computed (gas phase, Å, at the energy minimum)

**C=C(C=O)/C=C/CC#N, C7H7NO**

Harmonic vibrations (cm^-1): 37, 75, 133, 160, 175, 239, 283, 360, 393, 441, 481, 570, 662, 714, 840, 870, 942, 951, 955, 1005, 1007, 1019, 1096, 1220, 1297, 1340, 1350, 1378, 1404, 1466, 1471, 1641, 1705, 1758, 2299, 2934, 3053, 3105, 3135, 3150, 3220, 3244
Zero-point energy: 76.6 kcal/mol
Entropy at 298.15 K (vibrations below 60 cm^-1 counted as 60): 399.9 J/(mol K)
Rotational constants (GHz): 3.267, 0.768, 0.672

16
C=C(C=O)/C=C/CC#N
C -1.099 -1.768 1.730
C -0.413 -1.314 0.666
C -0.011 -2.341 -0.326
O 0.633 -2.144 -1.330
C -0.089 0.104 0.522
C 0.541 0.679 -0.507
C 0.828 2.154 -0.532
C 0.202 2.811 -1.683
N -0.299 3.318 -2.593
H -1.335 -2.818 1.827
H -1.433 -1.104 2.515
H -0.353 -3.359 -0.069
H -0.412 0.728 1.350
H 0.868 0.092 -1.353
H 1.903 2.330 -0.596
H 0.468 2.633 0.378

**C=C(C=O)/C=C/CCl, C6H7ClO**

Harmonic vibrations (cm^-1): 47, 129, 138, 160, 192, 197, 350, 408, 490, 553, 650, 702, 737, 816, 912, 950, 960, 991, 1004, 1020, 1043, 1206, 1268, 1325, 1344, 1379, 1404, 1465, 1477, 1640, 1710, 1756, 2930, 3075, 3123, 3150, 3167, 3196, 3244
Zero-point energy: 71.9 kcal/mol
Entropy at 298.15 K (vibrations below 60 cm^-1 counted as 60): 387.5 J/(mol K)
Rotational constants (GHz): 3.490, 0.797, 0.651

15
C=C(C=O)/C=C/CCl
C 0.643 1.612 -1.742
C 0.532 0.455 -1.063
C 1.219 -0.708 -1.674
O 1.246 -1.834 -1.232
C -0.220 0.382 0.188
C -0.389 -0.709 0.940
C -1.159 -0.772 2.217
Cl -1.882 0.774 2.729
H 0.182 2.523 -1.389
H 1.202 1.658 -2.667
H 1.738 -0.465 -2.618
H -0.670 1.313 0.510
H 0.052 -1.649 0.637
H -1.978 -1.482 2.131
H -0.515 -1.097 3.032